Bond strengths (computed, gas phase, 298.15 K, ±0.02 eV)

C=CCNS(=O)(=O)CC#N:

bond: radicals formed; bond dissociation enthalpy (eV)
C-S: C=CCN[S](=O)=O + [CH2]C#N; 2.738
C-N: allyl radical, [CH2]C=C + N#CCS([NH])(=O)=O; 3.352
N-S: C=CC[NH] + N#CC[S](=O)=O; 3.420
C-H: C=C[CH]NS(=O)(=O)CC#N + hydrogen atom, [H]; 3.589
C-H: C=CCNS(=O)(=O)[CH]C#N + hydrogen atom, [H]; 4.166
C-C: vinyl radical, [CH]=C + [CH2]NS(=O)(=O)CC#N; 4.194
N-H: C=CC[N]S(=O)(=O)CC#N + hydrogen atom, [H]; 4.479
C-H: C=[C]CNS(=O)(=O)CC#N + hydrogen atom, [H]; 4.755
C-H: [CH]=CCNS(=O)(=O)CC#N + hydrogen atom, [H]; 4.841
C-C: [CH2]S(=O)(=O)NCC=C + [C]#N; 5.141

CC(=O)c1cccc(C#CC2CNCSC2C=O)c1:

C-C: CC(=O)c1cccc(C#CC2[CH]SCNC2)c1 + formyl radical, [CH]=O; 3.356
C-H: CC(=O)c1cccc(C#C[C]2CNCSC2C=O)c1 + hydrogen atom, [H]; 3.673
C-C: methyl radical, [CH3] + O=[C]c1cccc(C#CC2CNCSC2C=O)c1; 3.697
C-H: CC(=O)c1cccc(C#CC2CNCS[C]2C=O)c1 + hydrogen atom, [H]; 3.748
C-H: CC(=O)c1cccc(C#CC2CNCSC2[C]=O)c1 + hydrogen atom, [H]; 3.941
C-H: CC(=O)c1cccc(C#CC2CN[CH]SC2C=O)c1 + hydrogen atom, [H]; 4.038
C-H: [CH2]C(=O)c1cccc(C#CC2CNCSC2C=O)c1 + hydrogen atom, [H]; 4.191
N-H: CC(=O)c1cccc(C#CC2C[N]CSC2C=O)c1 + hydrogen atom, [H]; 4.215
C-C: acetyl radical, C[C]=O + O=CC1SCNCC1C#Cc1c[c]ccc1; 4.238
C-H: CC(=O)c1cccc(C#CC2[CH]NCSC2C=O)c1 + hydrogen atom, [H]; 4.256
C-H: CC(=O)c1[c]ccc(C#CC2CNCSC2C=O)c1 + hydrogen atom, [H]; 4.892
C-H: CC(=O)c1c[c]cc(C#CC2CNCSC2C=O)c1 + hydrogen atom, [H]; 4.895
C-H: CC(=O)c1[c]c(C#CC2CNCSC2C=O)ccc1 + hydrogen atom, [H]; 4.895
C-H: CC(=O)c1cc[c]c(C#CC2CNCSC2C=O)c1 + hydrogen atom, [H]; 4.939
C-C: [C]#Cc1cccc(C(C)=O)c1 + O=CC1[CH]CNCS1; 5.292
C-C: CC(=O)c1c[c]ccc1 + [C]#CC1CNCSC1C=O; 6.067

O=C(O)C1OC1CO:

C-H: O=C(O)C1OC1[CH]O + hydrogen atom, [H]; 3.994
C-O: [CH2]C1OC1C(=O)O + hydroxyl radical, [OH]; 4.016
C-C: O=C(O)C1[CH]O1 + [CH2]O; 4.101
C-C: O=[C]O + OCC1[CH]O1; 4.158
C-H: O=C(O)[C]1OC1CO + hydrogen atom, [H]; 4.403
C-H: O=C(O)C1O[C]1CO + hydrogen atom, [H]; 4.549
O-H: [O]CC1OC1C(=O)O + hydrogen atom, [H]; 4.664
C-O: O=[C]C1OC1CO + hydroxyl radical, [OH]; 4.731
O-H: [O]C(=O)C1OC1CO + hydrogen atom, [H]; 4.791

FCC=Cc1cccc(S)c1:

C-H: F[CH]C=Cc1cccc(S)c1 + hydrogen atom, [H]; 3.458
S-H: FCC=Cc1cccc([S])c1 + hydrogen atom, [H]; 3.495
C-S: FCC=Cc1c[c]ccc1 + sulfanyl radical, [SH]; 3.800
C-F: fluorine atom, [F] + [CH2]C=Cc1cccc(S)c1; 4.018
C-C: [CH2]F + [CH]=Cc1cccc(S)c1; 4.425
C-H: FCC=[C]c1cccc(S)c1 + hydrogen atom, [H]; 4.524
C-H: FC[C]=Cc1cccc(S)c1 + hydrogen atom, [H]; 4.769
C-H: FCC=Cc1[c]c(S)ccc1 + hydrogen atom, [H]; 4.871
C-H: FCC=Cc1c[c]cc(S)c1 + hydrogen atom, [H]; 4.885
C-H: FCC=Cc1[c]ccc(S)c1 + hydrogen atom, [H]; 4.898
C-H: FCC=Cc1cc[c]c(S)c1 + hydrogen atom, [H]; 4.910
C-C: [CH]=CCF + Sc1c[c]ccc1; 5.068

c1ccc(C2CCCC(C3CC3)O2)cc1:

C-H: c1ccc([C]2CCCC(C3CC3)O2)cc1 + hydrogen atom, [H]; 3.704
C-H: c1ccc(C2CCC[C](C3CC3)O2)cc1 + hydrogen atom, [H]; 4.058
C-C: [CH]1CCCC(c2ccccc2)O1 + [CH]1CC1; 4.225
C-H: [CH]1CC(c2ccccc2)OC(C2CC2)C1 + hydrogen atom, [H]; 4.289
C-C: phenyl radical, [c]1ccccc1 + [CH]1CCCC(C2CC2)O1; 4.354
C-H: [CH]1CCC(c2ccccc2)OC1C1CC1 + hydrogen atom, [H]; 4.362
C-H: [CH]1CCC(C2CC2)OC1c1ccccc1 + hydrogen atom, [H]; 4.377
C-H: c1ccc(C2CCCC([C]3CC3)O2)cc1 + hydrogen atom, [H]; 4.666
C-H: [CH]1CC1C1CCCC(c2ccccc2)O1 + hydrogen atom, [H]; 4.723
C-H: [c]1ccccc1C1CCCC(C2CC2)O1 + hydrogen atom, [H]; 4.865
C-H: [c]1cccc(C2CCCC(C3CC3)O2)c1 + hydrogen atom, [H]; 4.872
C-H: [c]1ccc(C2CCCC(C3CC3)O2)cc1 + hydrogen atom, [H]; 4.891

CC(=O)CC(=O)OCOc1ccccc1:

C-O: [CH2]OC(=O)CC(C)=O + phenoxy radical, [O]c1ccccc1; 3.037
C-C: acetyl radical, C[C]=O + [CH2]C(=O)OCOc1ccccc1; 3.411
C-C: methyl radical, [CH3] + O=[C]CC(=O)OCOc1ccccc1; 3.731
C-C: [CH2]C(C)=O + O=[C]OCOc1ccccc1; 3.739
C-O: CC(=O)CC([O])=O + [CH2]Oc1ccccc1; 3.963
C-H: CC(=O)[CH]C(=O)OCOc1ccccc1 + hydrogen atom, [H]; 4.033
C-O: CC(=O)C[C]=O + [O]COc1ccccc1; 4.232
C-H: [CH2]C(=O)CC(=O)OCOc1ccccc1 + hydrogen atom, [H]; 4.302
C-H: CC(=O)CC(=O)O[CH]Oc1ccccc1 + hydrogen atom, [H]; 4.335
C-O: CC(=O)CC(=O)OC[O] + phenyl radical, [c]1ccccc1; 4.346
C-H: CC(=O)CC(=O)OCOc1c[c]ccc1 + hydrogen atom, [H]; 4.876
C-H: CC(=O)CC(=O)OCOc1cc[c]cc1 + hydrogen atom, [H]; 4.917
C-H: CC(=O)CC(=O)OCOc1[c]cccc1 + hydrogen atom, [H]; 4.922

Nc1cnccc1C=O:

C-H: Nc1cnccc1[C]=O + hydrogen atom, [H]; 3.994
N-H: [NH]c1cnccc1C=O + hydrogen atom, [H]; 4.152
C-C: Nc1[c]ccnc1 + formyl radical, [CH]=O; 4.419
C-H: Nc1[c]nccc1C=O + hydrogen atom, [H]; 4.599
C-H: Nc1cn[c]cc1C=O + hydrogen atom, [H]; 4.749
C-N: amino radical, [NH2] + O=Cc1[c]cncc1; 4.830
C-H: Nc1cnc[c]c1C=O + hydrogen atom, [H]; 4.913

CC(=O)Oc1ccc(F)cn1:

C-O: acetyl radical, C[C]=O + [O]c1ccc(F)cn1; 3.427
C-C: methyl radical, [CH3] + O=[C]Oc1ccc(F)cn1; 4.029
C-O: CC([O])=O + Fc1cc[c]nc1; 4.275
C-H: [CH2]C(=O)Oc1ccc(F)cn1 + hydrogen atom, [H]; 4.276
C-H: CC(=O)Oc1ccc(F)[c]n1 + hydrogen atom, [H]; 4.746
C-H: CC(=O)Oc1[c]cc(F)cn1 + hydrogen atom, [H]; 4.964
C-H: CC(=O)Oc1c[c]c(F)cn1 + hydrogen atom, [H]; 4.998
C-F: CC(=O)Oc1cc[c]cn1 + fluorine atom, [F]; 5.449